**Geometry, calculated (gas phase, Å, at the energy minimum)**

CC(=O)Oc1ccc2ccc(C)nc2c1, C12H11NO2

26
CC(=O)Oc1ccc2ccc(C)nc2c1 C12H11NO2
C -2.821 -2.563 3.385
C -1.646 -1.783 2.882
O -0.551 -1.757 3.369
O -1.992 -1.092 1.760
C -1.007 -0.320 1.151
C -0.414 0.750 1.851
C 0.501 1.540 1.206
C 0.846 1.292 -0.143
C 1.786 2.071 -0.857
C 2.057 1.758 -2.158
C 1.390 0.661 -2.770
C 1.687 0.320 -4.199
N 0.510 -0.080 -2.135
C 0.234 0.219 -0.832
C -0.706 -0.590 -0.153
H -3.160 -3.248 2.610
H -2.533 -3.114 4.273
H -3.642 -1.886 3.609
H -0.679 0.926 2.882
H 0.972 2.363 1.727
H 2.277 2.901 -0.366
H 2.771 2.330 -2.734
H 1.457 1.163 -4.851
H 1.094 -0.538 -4.502
H 2.744 0.087 -4.326
H -1.176 -1.408 -0.678

Rotational constants (GHz): 1.722, 0.303, 0.269

C(=N/c1nnc[nH]1)/C1(Sc2ccn[nH]2)CCCCCC1, C13H18N6S

38
C(=N/c1nnc[nH]1)/C1(Sc2ccn[nH]2)CCCCCC1 C13H18N6S
C -1.278 -0.977 0.936
N -2.271 -0.217 0.698
C -2.155 1.038 0.106
N -1.783 2.146 0.695
N -1.946 3.166 -0.233
C -2.418 2.626 -1.320
N -2.587 1.281 -1.159
C 0.187 -0.916 0.567
S 0.326 -2.235 -0.746
C -0.637 -1.570 -2.034
C -0.288 -0.848 -3.163
C -1.503 -0.600 -3.820
N -2.539 -1.122 -3.158
N -1.986 -1.714 -2.091
C 1.006 -1.513 1.717
C 1.189 -0.577 2.911
C 1.979 0.711 2.617
C 2.946 0.585 1.442
C 2.268 0.483 0.050
C 0.742 0.417 0.073
H -1.529 -1.910 1.441
H -2.650 3.147 -2.231
H -2.903 0.606 -1.840
H 0.705 -0.555 -3.450
H -1.678 -0.065 -4.738
H -2.567 -2.178 -1.415
H 1.983 -1.804 1.328
H 0.522 -2.434 2.051
H 1.718 -1.153 3.674
H 0.215 -0.326 3.337
H 2.544 0.981 3.510
H 1.294 1.540 2.440
H 3.607 1.451 1.449
H 3.590 -0.282 1.606
H 2.536 1.362 -0.535
H 2.660 -0.376 -0.499
H 0.352 0.623 -0.926
H 0.348 1.208 0.706

Rotational constants (GHz): 0.453, 0.300, 0.231

O=[N+]([O-])[P@H]C[C@@H]1CO1, C3H6NO3P

14
O=[N+]([O-])[P@H]C[C@@H]1CO1 C3H6NO3P
O -0.434 2.602 1.876
N -0.821 2.012 0.879
O -1.972 1.649 0.672
P 0.408 1.772 -0.455
C -0.175 0.157 -1.090
C -0.266 -0.946 -0.077
C 0.890 -1.787 0.220
O -0.179 -2.272 -0.598
H 1.381 1.299 0.447
H 0.534 -0.124 -1.874
H -1.138 0.331 -1.570
H -1.023 -0.823 0.689
H 1.821 -1.610 -0.307
H 0.975 -2.261 1.189

Rotational constants (GHz): 3.273, 1.000, 0.936